Electron affinities of radicals (calculated, isolated molecules, 298.15 K, ±0.02 eV):

radical: anion | electron affinity (eV)
[CH2]C(=O)OC1CC(=O)N1: [CH2-]C(=O)OC1CC(=O)N1 | 2.292
CC(=O)OC1[CH]C(=O)N1: CC(=O)OC1[CH-]C(=O)N1 | 2.166
CC(=O)OC1CC(=O)[N]1: CC(=O)OC1CC(=O)[N-]1 | 3.355
CC(C)(C)C1[CH]C(=O)N1: CC(C)(C)C1[CH-]C(=O)N1 | 1.808
CC(C)(C)C1CC(=O)[N]1: CC(C)(C)C1CC(=O)[N-]1 | 2.820
CC(C)(C)[C]1CNC1=O: CC(C)(C)[C-]1CNC1=O | 1.599
CC(C)(C)C1C[N]C1=O: CC(C)(C)C1C[N-]C1=O | 2.801
CC(C)[C]1C(=O)NC1F: CC(C)[C-]1C(=O)NC1F | 2.033
CC(C)C1C(=O)[N]C1F: CC(C)C1C(=O)[N-]C1F | 3.280
CC(C)C1[CH]C(=O)N1: CC(C)C1[CH-]C(=O)N1 | 1.782
CC(C)C1CC(=O)[N]1: CC(C)C1CC(=O)[N-]1 | 2.797
C[C]1C(=O)NC1C(N)=O: C[C-]1C(=O)NC1C(N)=O | 1.963
CC1C(=O)[N]C1C(N)=O: CC1C(=O)[N-]C1C(N)=O | 3.270
CC1[C](C(N)=O)NC1=O: CC1C(=O)N[C-]1C(N)=O | 1.476
CC1C(=O)NC1C([NH])=O: CC1C(=O)NC1C([NH-])=O | 3.464
C[C]1C(=O)NC1CCl: C[C-]1C(=O)NC1CCl | 1.877
CC1C(=O)[N]C1CCl: CC1C(=O)[N-]C1CCl | 3.138
C[C]1C(=O)NC1CF: C[C-]1C(=O)NC1CF | 1.801
CC1C(=O)[N]C1CF: CC1C(=O)[N-]C1CF | 3.068
C[C]1CNC1=O: C[C-]1CNC1=O | 1.461
CC1C[N]C1=O: CC1C[N-]C1=O | 2.700
CC1[N]C(=O)C1CF: CC1[N-]C(=O)C1CF | 3.045
CC1NC(=O)[C]1CF: CC1NC(=O)[C-]1CF | 2.185
CC1[N]C(=O)C1F: CC1[N-]C(=O)C1F | 3.132
CC1NC(=O)[C]1F: CC1NC(=O)[C-]1F | 1.752
CCC1[CH]C(=O)N1: CCC1[CH-]C(=O)N1 | 1.743
CCC1CC(=O)[N]1: CCC1CC(=O)[N-]1 | 2.776